# Computed vibrations (gas phase, harmonic)

## C=CC/C=C\[C@@H](C=O)Oc1ccccc1, C13H14O2

Harmonic vibrations (cm^-1): 14, 36, 50, 55, 70, 110, 134, 154, 215, 226, 269, 316, 360, 392, 420, 442, 514, 532, 555, 596, 606, 618, 658, 703, 749, 764, 832, 836, 902, 904, 930, 942, 953, 980, 998, 1004, 1006, 1015, 1028, 1045, 1080, 1092, 1106, 1121, 1127, 1170, 1197, 1221, 1272, 1272, 1295, 1324, 1328, 1337, 1347, 1361, 1395, 1434, 1454, 1488, 1491, 1532, 1638, 1650, 1689, 1709, 1787, 2960, 3032, 3063, 3078, 3145, 3149, 3158, 3171, 3184, 3191, 3204, 3212, 3224, 3238
Zero-point energy: 621 kJ/mol
Entropy at 298.15 K (vibrations below 60 cm^-1 counted as 60): 511.6 J/(mol K)
Rotational constants (GHz): 0.773, 0.439, 0.301

## C=CC/C=C/[C@@H](C=O)P(C)C, C9H15OP

Harmonic vibrations (cm^-1): 32, 55, 66, 82, 93, 116, 144, 190, 203, 215, 245, 254, 299, 321, 335, 374, 437, 481, 625, 676, 702, 705, 733, 828, 846, 865, 900, 906, 936, 943, 957, 973, 1003, 1012, 1022, 1071, 1128, 1135, 1172, 1235, 1277, 1308, 1314, 1323, 1327, 1330, 1382, 1417, 1456, 1463, 1470, 1476, 1480, 1482, 1689, 1711, 1765, 2941, 3026, 3028, 3032, 3044, 3073, 3119, 3123, 3126, 3128, 3130, 3141, 3154, 3166, 3236
Zero-point energy: 571 kJ/mol
Entropy at 298.15 K (vibrations below 60 cm^-1 counted as 60): 499.7 J/(mol K)
Rotational constants (GHz): 1.404, 0.462, 0.390

## C=CC/C=C/[C@@H](C=O)c1cccs1, C11H12OS

Harmonic vibrations (cm^-1): 26, 38, 60, 64, 82, 86, 180, 191, 222, 235, 283, 334, 395, 415, 507, 546, 578, 625, 668, 709, 715, 734, 762, 809, 850, 869, 903, 919, 925, 938, 949, 998, 1001, 1027, 1045, 1062, 1093, 1098, 1141, 1145, 1249, 1261, 1284, 1295, 1320, 1337, 1345, 1365, 1393, 1416, 1457, 1474, 1481, 1572, 1697, 1723, 1778, 2936, 2990, 3016, 3053, 3142, 3150, 3152, 3170, 3204, 3225, 3236, 3256
Zero-point energy: 522 kJ/mol
Entropy at 298.15 K (vibrations below 60 cm^-1 counted as 60): 492.5 J/(mol K)
Rotational constants (GHz): 1.114, 0.387, 0.331

## C=CC/C=C\[C@@H](C=O)c1cccs1, C11H12OS

Harmonic vibrations (cm^-1): 34, 41, 53, 66, 85, 110, 167, 171, 209, 264, 325, 356, 424, 448, 521, 571, 603, 612, 664, 673, 702, 713, 753, 778, 840, 861, 891, 910, 915, 934, 957, 992, 1003, 1020, 1050, 1062, 1092, 1102, 1146, 1196, 1208, 1242, 1272, 1283, 1292, 1310, 1326, 1394, 1406, 1431, 1456, 1477, 1486, 1572, 1687, 1702, 1782, 2936, 3009, 3038, 3084, 3140, 3152, 3157, 3191, 3203, 3225, 3234, 3254
Zero-point energy: 522 kJ/mol
Entropy at 298.15 K (vibrations below 60 cm^-1 counted as 60): 487.2 J/(mol K)
Rotational constants (GHz): 0.810, 0.628, 0.420